## Conformers, calculated (isolated molecules, atoms numbered as in the SMILES, hydrogens last, from a machine-learned potential, ±0.4 kJ/mol)

### CP(C)/C=C\C=C\[S@@](C)=O

| conformer | shape | energy above the lowest (kJ/mol) |
| --- | --- | --- |
| 1 | C1-P2-C4-C5 -176°; C4-C5-C6-C7 176°; C6-C7-S8-C9 -116° | 0.00 |
| 2 | C1-P2-C4-C5 -78°; C4-C5-C6-C7 177°; C6-C7-S8-C9 -116° | 0.07 |
| 3 | C1-P2-C4-C5 -132°; C4-C5-C6-C7 179°; C6-C7-S8-C9 117° | 2.79 |
| 4 | C1-P2-C4-C5 -133°; C4-C5-C6-C7 -180°; C6-C7-S8-C9 121° | 2.82 |

### CP(C)/C=C/C=C\c1ccc(F)cc1

| conformer | shape | energy above the lowest (kJ/mol) |
| --- | --- | --- |
| 1 | C1-P2-C4-C5 -129°; C4-C5-C6-C7 174°; C6-C7-C8-C9 143° | 0.00 |
| 2 | C1-P2-C4-C5 41°; C4-C5-C6-C7 -171°; C6-C7-C8-C9 40° | 10.56 |
| 3 | C1-P2-C4-C5 136°; C4-C5-C6-C7 -41°; C6-C7-C8-C9 -42° | 14.00 |
| 4 | C1-P2-C4-C5 125°; C4-C5-C6-C7 41°; C6-C7-C8-C9 46° | 14.01 |